Relaxed molecules, computed positions (Å). Atoms in the order of the SMILES, hydrogens last

## CC(=O)O/C=C\[C@H]1C[C@H]1C=O

Bonds of each atom but hydrogen, with their lengths:
C1: C2 1.496, H12 1.088, H13 1.089, H14 1.083
C2: C1 1.496, O3 1.199, O4 1.362
O3: C2 1.199
O4: C2 1.362, C5 1.386
C5: O4 1.386, C6 1.330, H15 1.078
C6: C5 1.330, C7 1.471, H16 1.080
C7: C6 1.471, C8 1.492, C9 1.541, H17 1.079
C8: C7 1.492, C9 1.505, H18 1.078, H19 1.081
C9: C7 1.541, C8 1.505, C10 1.476, H20 1.080
C10: C9 1.476, O11 1.211, H21 1.102
O11: C10 1.211

Angles: C1–C2–O3 126°, C1–C2–O4 110°, O3–C2–O4 124°, C2–O4–C5 117°, O4–C5–C6 120°, C5–C6–C7 124°, C6–C7–C8 120°, C6–C7–C9 121°, C8–C7–C9 59°, C7–C8–C9 62°, C7–C9–C8 59°, C7–C9–C10 119°, C8–C9–C10 119°, C9–C10–O11 124°

atom x y z
C1 -2.524 2.875 -0.712
C2 -2.066 2.139 0.507
O3 -2.488 2.285 1.620
O4 -1.081 1.257 0.180
C5 -0.557 0.491 1.209
C6 0.429 -0.368 0.964
C7 1.045 -0.561 -0.358
C8 2.479 -0.956 -0.473
C9 1.432 -1.970 -0.848
C10 1.209 -3.124 0.045
O11 1.566 -3.173 1.201
H12 -1.687 3.414 -1.151
H13 -2.885 2.166 -1.455
H14 -3.312 3.567 -0.440
H15 -1.003 0.658 2.176
H16 0.800 -0.948 1.796
H17 0.655 0.070 -1.142
H18 3.066 -0.530 -1.270
H19 3.000 -1.163 0.451
H20 1.250 -2.155 -1.896
H21 0.670 -3.973 -0.406

## CC(C)(C)c1ccc(Cl)o1

Bonds of each atom but hydrogen, with their lengths:
C1: C2 1.525, H11 1.090, H12 1.090, H13 1.090
C2: C1 1.525, C3 1.531, C4 1.532, C5 1.495
C3: C2 1.531, H14 1.091, H15 1.088, H16 1.090
C4: C2 1.532, H17 1.090, H18 1.089, H19 1.092
C5: C2 1.495, C6 1.357, O10 1.374
C6: C5 1.357, C7 1.436, H20 1.075
C7: C6 1.436, C8 1.351, H21 1.074
C8: C7 1.351, Cl9 1.696, O10 1.352
Cl9: C8 1.696
O10: C5 1.374, C8 1.352

Angles: C1–C2–C3 110°, C1–C2–C4 110°, C1–C2–C5 109°, C3–C2–C4 109°, C3–C2–C5 110°, C4–C2–C5 110°, C2–C5–C6 134°, C2–C5–O10 116°, C6–C5–O10 110°, C5–C6–C7 107°, C6–C7–C8 105°, C7–C8–Cl9 132°, C7–C8–O10 112°, Cl9–C8–O10 116°, C5–O10–C8 107°

atom x y z
C1 -0.107 1.035 -1.677
C2 -0.582 0.476 -0.340
C3 -1.845 -0.364 -0.549
C4 -0.889 1.630 0.619
C5 0.499 -0.380 0.238
C6 1.745 -0.736 -0.165
C7 2.288 -1.592 0.852
C8 1.320 -1.681 1.790
Cl9 1.245 -2.517 3.264
O10 0.226 -0.961 1.453
H11 -0.889 1.658 -2.110
H12 0.785 1.648 -1.552
H13 0.118 0.235 -2.382
H14 -2.640 0.258 -0.962
H15 -2.191 -0.783 0.394
H16 -1.654 -1.186 -1.239
H17 -0.005 2.248 0.776
H18 -1.222 1.255 1.586
H19 -1.679 2.258 0.202
H20 2.227 -0.433 -1.077
H21 3.250 -2.069 0.882